Calculated conformers of C=C[C@@H](C)CC(F)(F)F (gas phase, atoms numbered as in the SMILES, hydrogens last, ±0.1 kcal/mol)

conformer: shape | ΔE (kcal/mol)
1: C1-C2-C3-C4 114°; C2-C3-C5-C6 67°; C3-C5-C6-F7 -69° | 0.00
2: C1-C2-C3-C4 119°; C2-C3-C5-C6 173°; C3-C5-C6-F7 -169° | 0.05
3: C1-C2-C3-C4 121°; C2-C3-C5-C6 -72°; C3-C5-C6-F7 172° | 1.33
4: C1-C2-C3-C4 4°; C2-C3-C5-C6 -69°; C3-C5-C6-F7 176° | 1.68